Conformers, computed (gas phase, atoms numbered as in the SMILES, hydrogens last, ±0.004 eV)

COC(=O)n1nnc(C(=O)O[C@@H]2O[C@H](C)OC[C@H]2C)n1:

conformer: shape | ΔE (eV)
1: C1-O2-C3-O4 0°; O2-C3-N5-N6 2°; N7-C8-C9-O10 5°; C8-C9-O11-C12 178°; C9-O11-C12-O13 -81°; O11 on C12 equatorial; C15 on C14 equatorial; C19 on C18 equatorial | 0.000
2: C1-O2-C3-O4 0°; O2-C3-N5-N6 -179°; N7-C8-C9-O10 -175°; C8-C9-O11-C12 177°; C9-O11-C12-O13 -81°; O11 on C12 equatorial; C15 on C14 equatorial; C19 on C18 equatorial | 0.004
3: C1-O2-C3-O4 0°; O2-C3-N5-N6 -1°; N7-C8-C9-O10 -177°; C8-C9-O11-C12 178°; C9-O11-C12-O13 -82°; O11 on C12 equatorial; C15 on C14 equatorial; C19 on C18 equatorial | 0.007
4: C1-O2-C3-O4 0°; O2-C3-N5-N6 -2°; N7-C8-C9-O10 178°; C8-C9-O11-C12 177°; C9-O11-C12-O13 -83°; O11 on C12 equatorial; C15 on C14 equatorial; C19 on C18 equatorial | 0.008
5: C1-O2-C3-O4 0°; O2-C3-N5-N6 178°; N7-C8-C9-O10 1°; C8-C9-O11-C12 178°; C9-O11-C12-O13 -81°; O11 on C12 equatorial; C15 on C14 equatorial; C19 on C18 equatorial | 0.010

CN(c1nncs1)[C@H]1C[C@@H](C(=O)N[C@@H]2CCCC[C@H]2P(C)C)C1:

1: C1-N2-C3-N4 -15°; C1-N2-C8-C9 48°; C9-C10-C11-O12 48°; C10-C11-N13-C14 -175°; C11-N13-C14-C15 -80°; N13 on C14 equatorial; P20 on C19 equatorial | 0.000
2: C1-N2-C3-N4 -14°; C1-N2-C8-C9 51°; C9-C10-C11-O12 119°; C10-C11-N13-C14 -175°; C11-N13-C14-C15 -78°; N13 on C14 equatorial; P20 on C19 equatorial | 0.053
3: C1-N2-C3-N4 14°; C1-N2-C8-C9 -42°; C9-C10-C11-O12 54°; C10-C11-N13-C14 177°; C11-N13-C14-C15 -79°; N13 on C14 axial; P20 on C19 axial | 0.074
4: C1-N2-C3-N4 149°; C1-N2-C8-C9 52°; C9-C10-C11-O12 166°; C10-C11-N13-C14 -174°; C11-N13-C14-C15 -80°; N13 on C14 equatorial; P20 on C19 equatorial | 0.077
5: C1-N2-C3-N4 -15°; C1-N2-C8-C9 51°; C9-C10-C11-O12 158°; C10-C11-N13-C14 -178°; C11-N13-C14-C15 -156°; N13 on C14 axial; P20 on C19 axial | 0.102

CN(c1nncs1)[C@H]1C[C@H](C(=O)N[C@@H]2CCCC[C@@H]2P(C)C)C1:

1: C1-N2-C3-N4 -169°; C1-N2-C8-C9 -59°; C9-C10-C11-O12 -35°; C10-C11-N13-C14 -177°; C11-N13-C14-C15 -83°; N13 on C14 axial; P20 on C19 equatorial | 0.000
2: C1-N2-C3-N4 17°; C1-N2-C8-C9 -154°; C9-C10-C11-O12 -73°; C10-C11-N13-C14 -179°; C11-N13-C14-C15 -88°; N13 on C14 equatorial; P20 on C19 axial | 0.056
3: C1-N2-C3-N4 144°; C1-N2-C8-C9 57°; C9-C10-C11-O12 -46°; C10-C11-N13-C14 -180°; C11-N13-C14-C15 -162°; N13 on C14 equatorial; P20 on C19 axial | 0.065
4: C1-N2-C3-N4 153°; C1-N2-C8-C9 53°; C9-C10-C11-O12 -15°; C10-C11-N13-C14 13°; C11-N13-C14-C15 -154°; N13 on C14 equatorial; P20 on C19 axial | 0.065

CC(=O)Nc1cccc(S)n1:

1: C1-C2-N4-C5 -178°; C2-N4-C5-C6 0°; C8-C9-S10-H19 -180° | 0.000
2: C1-C2-N4-C5 177°; C2-N4-C5-C6 0°; C8-C9-S10-H19 0° | 0.025
3: C1-C2-N4-C5 -1°; C2-N4-C5-C6 180°; C8-C9-S10-H19 -180° | 0.159
4: C1-C2-N4-C5 1°; C2-N4-C5-C6 177°; C8-C9-S10-H19 0° | 0.181
5: C1-C2-N4-C5 0°; C2-N4-C5-C6 0°; C8-C9-S10-H19 179° | 0.199

CC(C)OB(O)c1ccc([C@@H](O)c2nnon2)s1:

1: C1-C2-O4-B5 154°; C2-O4-B5-O6 -1°; O4-B5-O6-H26 1°; O4-B5-C7-C8 -180°; C9-C10-C11-O12 100° | 0.000
2: C1-C2-O4-B5 152°; C2-O4-B5-O6 -1°; O4-B5-O6-H26 -179°; O4-B5-C7-C8 179°; C9-C10-C11-O12 -161° | 0.004
3: C1-C2-O4-B5 124°; C2-O4-B5-O6 -2°; O4-B5-O6-H26 -1°; O4-B5-C7-C8 178°; C9-C10-C11-O12 -161° | 0.047
4: C1-C2-O4-B5 -146°; C2-O4-B5-O6 178°; O4-B5-O6-H26 -1°; O4-B5-C7-C8 171°; C9-C10-C11-O12 130° | 0.050
5: C1-C2-O4-B5 83°; C2-O4-B5-O6 2°; O4-B5-O6-H26 0°; O4-B5-C7-C8 -177°; C9-C10-C11-O12 141° | 0.054

C=C(C)/C=C/N(C)C[Si](C)(C)C:

1: C1-C2-C4-C5 -178°; C4-C5-N6-C7 159°; C5-N6-C8-Si9 -98°; N6-C8-Si9-C10 58° | 0.000
2: C1-C2-C4-C5 179°; C4-C5-N6-C7 -7°; C5-N6-C8-Si9 79°; N6-C8-Si9-C10 -173° | 0.005
3: C1-C2-C4-C5 180°; C4-C5-N6-C7 -5°; C5-N6-C8-Si9 71°; N6-C8-Si9-C10 176° | 0.006
4: C1-C2-C4-C5 180°; C4-C5-N6-C7 5°; C5-N6-C8-Si9 97°; N6-C8-Si9-C10 178° | 0.038